**Reaction thermochemistry, computed (gas phase, 298.15 K, machine-learned potential, ±0.02 eV)**

{"reaction": "CC(N)(C#N)C(N)=O + C = CC + N#CC(N)C(N)=O", "type": "exchange of groups with methane", "heat_of_reaction_ev": 0.291, "gibbs_energy_of_reaction_ev": 0.239}
{"reaction": "CC(N)(C#N)C(N)=O + O = CC(N)(C#N)C(=O)O + N", "type": "hydrolysis of the C(=O)-N bond", "heat_of_reaction_ev": 0.191, "gibbs_energy_of_reaction_ev": 0.192}
{"reaction": "CC(N)(C#N)C(N)=O + O = CC(N)(C(N)=O)C(N)=O", "type": "addition of water to the C≡N bond", "heat_of_reaction_ev": -1.142, "gibbs_energy_of_reaction_ev": -0.616}
{"reaction": "CC(N)(C#N)C(N)=O + C = CC#N + CC(N)C(N)=O", "type": "exchange of groups with methane", "heat_of_reaction_ev": -0.037, "gibbs_energy_of_reaction_ev": -0.102}
{"reaction": "CC(N)(C#N)C(N)=O + ClCl = N#CC(N)(CCl)C(N)=O + Cl", "type": "chlorination of a saturated carbon", "heat_of_reaction_ev": -1.145, "gibbs_energy_of_reaction_ev": -1.113}
{"reaction": "CC(N)(C#N)C1CC1 + ClCl = CC(N)(C#N)C1(Cl)CC1 + Cl", "type": "chlorination of a saturated carbon", "heat_of_reaction_ev": -1.184, "gibbs_energy_of_reaction_ev": -1.149}
{"reaction": "CC(N)(C#N)C1CC1 + C = C#N + CC(C)(N)C1CC1", "type": "exchange of groups with methane", "heat_of_reaction_ev": 0.396, "gibbs_energy_of_reaction_ev": 0.387}
{"reaction": "CC(N)(C#N)C1CC1 + ClCl = CC(N)(C#N)C1CC1Cl + Cl", "type": "chlorination of a saturated carbon", "heat_of_reaction_ev": -1.185, "gibbs_energy_of_reaction_ev": -1.172}
{"reaction": "CC(N)(C#N)C1CC1 + [H][H] = CC(C)C(C)(N)C#N", "type": "opening of the three-membered ring with hydrogen", "heat_of_reaction_ev": -1.589, "gibbs_energy_of_reaction_ev": -1.242}
{"reaction": "CC(N)(C#N)C1CC1 + O = CC(N)(C(N)=O)C1CC1", "type": "addition of water to the C≡N bond", "heat_of_reaction_ev": -0.801, "gibbs_energy_of_reaction_ev": -0.304}
{"reaction": "CC(N)(C#N)C1CC1 + [H][H] = CCCC(C)(N)C#N", "type": "opening of the three-membered ring with hydrogen", "heat_of_reaction_ev": -1.541, "gibbs_energy_of_reaction_ev": -1.216}